Conformers, computed (gas phase, atoms numbered as in the SMILES, hydrogens last, from a machine-learned potential, ±0.4 kJ/mol)

C[Si](C)(C)CSSCCC(=O)O:

conformer: shape, relative energy (kJ/mol)
- 1: C1-Si2-C5-S6 59°; Si2-C5-S6-S7 -178°; C5-S6-S7-C8 -83°; S6-S7-C8-C9 -67°; S7-C8-C9-C10 177°, 0.00
- 2: C1-Si2-C5-S6 -61°; Si2-C5-S6-S7 -179°; C5-S6-S7-C8 -81°; S6-S7-C8-C9 -66°; S7-C8-C9-C10 176°, 0.01
- 3: C1-Si2-C5-S6 63°; Si2-C5-S6-S7 79°; C5-S6-S7-C8 95°; S6-S7-C8-C9 -66°; S7-C8-C9-C10 -57°, 1.05
- 4: C1-Si2-C5-S6 176°; Si2-C5-S6-S7 179°; C5-S6-S7-C8 99°; S6-S7-C8-C9 -63°; S7-C8-C9-C10 81°, 1.09
- 5: C1-Si2-C5-S6 63°; Si2-C5-S6-S7 86°; C5-S6-S7-C8 85°; S6-S7-C8-C9 67°; S7-C8-C9-C10 -178°, 4.24

C[Si](C)(C)CSSCCN:

- 1: C1-Si2-C5-S6 -60°; Si2-C5-S6-S7 -180°; C5-S6-S7-C8 84°; S6-S7-C8-C9 68°; S7-C8-C9-N10 64°, 0.00
- 2: C1-Si2-C5-S6 -63°; Si2-C5-S6-S7 -86°; C5-S6-S7-C8 -86°; S6-S7-C8-C9 -67°; S7-C8-C9-N10 -63°, 3.93
- 3: C1-Si2-C5-S6 61°; Si2-C5-S6-S7 178°; C5-S6-S7-C8 85°; S6-S7-C8-C9 69°; S7-C8-C9-N10 -178°, 4.15
- 4: C1-Si2-C5-S6 59°; Si2-C5-S6-S7 178°; C5-S6-S7-C8 -94°; S6-S7-C8-C9 64°; S7-C8-C9-N10 177°, 4.38
- 5: C1-Si2-C5-S6 -180°; Si2-C5-S6-S7 176°; C5-S6-S7-C8 -73°; S6-S7-C8-C9 -58°; S7-C8-C9-N10 86°, 5.87

C[Si](C)(C)CSSCCc1ccccc1:

- 1: C1-Si2-C5-S6 -54°; Si2-C5-S6-S7 -175°; C5-S6-S7-C8 93°; S6-S7-C8-C9 -110°; S7-C8-C9-C10 69°, 0.00
- 2: C1-Si2-C5-S6 -61°; Si2-C5-S6-S7 177°; C5-S6-S7-C8 -94°; S6-S7-C8-C9 62°; S7-C8-C9-C10 178°, 4.89
- 3: C1-Si2-C5-S6 -174°; Si2-C5-S6-S7 -177°; C5-S6-S7-C8 83°; S6-S7-C8-C9 64°; S7-C8-C9-C10 63°, 5.69
- 4: C1-Si2-C5-S6 -63°; Si2-C5-S6-S7 174°; C5-S6-S7-C8 82°; S6-S7-C8-C9 67°; S7-C8-C9-C10 64°, 5.82
- 5: C1-Si2-C5-S6 56°; Si2-C5-S6-S7 161°; C5-S6-S7-C8 -95°; S6-S7-C8-C9 56°; S7-C8-C9-C10 60°, 6.58

C[Si](C)(C)CSSC[N+](=O)[O-]:

- 1: C1-Si2-C5-S6 53°; Si2-C5-S6-S7 166°; C5-S6-S7-C8 -90°; S6-S7-C8-N9 78°; S7-C8-N9-O10 -95°, 0.00
- 2: C1-Si2-C5-S6 -58°; Si2-C5-S6-S7 -176°; C5-S6-S7-C8 88°; S6-S7-C8-N9 -75°; S7-C8-N9-O10 103°, 0.11
- 3: C1-Si2-C5-S6 178°; Si2-C5-S6-S7 177°; C5-S6-S7-C8 89°; S6-S7-C8-N9 -82°; S7-C8-N9-O10 -84°, 0.13
- 4: C1-Si2-C5-S6 38°; Si2-C5-S6-S7 47°; C5-S6-S7-C8 86°; S6-S7-C8-N9 -86°; S7-C8-N9-O10 88°, 1.44
- 5: C1-Si2-C5-S6 -179°; Si2-C5-S6-S7 -180°; C5-S6-S7-C8 80°; S6-S7-C8-N9 68°; S7-C8-N9-O10 -109°, 7.28

C[Si](C)(C)CSSC[Si](C)(C)C:

- 1: C1-Si2-C5-S6 179°; Si2-C5-S6-S7 180°; C5-S6-S7-C8 -82°; S6-S7-C8-Si9 180°; S7-C8-Si9-C10 -62°, 0.00
- 2: C1-Si2-C5-S6 64°; Si2-C5-S6-S7 179°; C5-S6-S7-C8 83°; S6-S7-C8-Si9 -175°; S7-C8-Si9-C10 -52°, 0.22
- 3: C1-Si2-C5-S6 -178°; Si2-C5-S6-S7 82°; C5-S6-S7-C8 84°; S6-S7-C8-Si9 -171°; S7-C8-Si9-C10 -54°, 3.56
- 4: C1-Si2-C5-S6 -59°; Si2-C5-S6-S7 178°; C5-S6-S7-C8 84°; S6-S7-C8-Si9 87°; S7-C8-Si9-C10 -58°, 3.60

C[Si](C)(C)CSSCc1ccccc1:

- 1: C1-Si2-C5-S6 58°; Si2-C5-S6-S7 -177°; C5-S6-S7-C8 89°; S6-S7-C8-C9 -58°; S7-C8-C9-C10 102°, 0.00
- 2: C1-Si2-C5-S6 174°; Si2-C5-S6-S7 170°; C5-S6-S7-C8 -79°; S6-S7-C8-C9 -57°; S7-C8-C9-C10 100°, 9.14
- 3: C1-Si2-C5-S6 177°; Si2-C5-S6-S7 171°; C5-S6-S7-C8 -78°; S6-S7-C8-C9 -56°; S7-C8-C9-C10 100°, 9.25